# Computed acidities (isolated molecules, 298.15 K, machine-learned potential, ±1.9 kJ/mol)

## C#CCC(=S)CS

{"ion_formed": "C#CCC(=S)C[S-]", "atom": "S", "deprotonation_enthalpy_kj_per_mol": 1416.7}
{"ion_formed": "[C-]#CCC(=S)CS", "atom": "C", "deprotonation_enthalpy_kj_per_mol": 1523.7}

## C#CCC(=S)CS(C)=O

{"ion_formed": "C#CCC(=S)[CH-]S(C)=O", "atom": "C", "deprotonation_enthalpy_kj_per_mol": 1383.6}
{"ion_formed": "[C-]#CCC(=S)CS(C)=O", "atom": "C", "deprotonation_enthalpy_kj_per_mol": 1523.6}

## C#CCC(=S)[Si](C)(C)C

{"ion_formed": "[C-]#CCC(=S)[Si](C)(C)C", "atom": "C", "deprotonation_enthalpy_kj_per_mol": 1535.6}

## C#CCC(C)=S

{"ion_formed": "[C-]#CCC(C)=S", "atom": "C", "deprotonation_enthalpy_kj_per_mol": 1551.9}

## C#CCCC(=S)CC

{"ion_formed": "[C-]#CCCC(=S)CC", "atom": "C", "deprotonation_enthalpy_kj_per_mol": 1554.1}